Conformers (computed, isolated molecules, atoms numbered as in the SMILES, hydrogens last, machine-learned potential, ±0.4 kJ/mol)

N[C@@H]1CC[C@@]2(F)C[C@H](B(O)O)C[C@@H]12

| conformer | shape | relative energy (kJ/mol) |
| --- | --- | --- |
| 1 | H14-N1-C2-C3 64°; C7-C8-B9-O10 145°; C8-B9-O10-H24 -2°; C8-B9-O11-H25 -177° | 0.0 |
| 2 | H14-N1-C2-C3 -62°; C7-C8-B9-O10 133°; C8-B9-O10-H24 178°; C8-B9-O11-H25 -178° | 8.5 |
| 3 | H14-N1-C2-C3 -67°; C7-C8-B9-O10 133°; C8-B9-O10-H24 -2°; C8-B9-O11-H25 -178° | 8.6 |
| 4 | H14-N1-C2-C3 64°; C7-C8-B9-O10 103°; C8-B9-O10-H24 -178°; C8-B9-O11-H25 177° | 10.0 |
| 5 | H14-N1-C2-C3 66°; C7-C8-B9-O10 118°; C8-B9-O10-H24 -179°; C8-B9-O11-H25 179° | 16.4 |

N[C@@H]1CC[C@@H]2[C@@H](C1)C[C@@H]1CCN[C@@H]12

| conformer | shape | relative energy (kJ/mol) |
| --- | --- | --- |
| 1 | H14-N1-C2-C3 -179°; N1 on C2 equatorial; C13 on C5 equatorial; C8 on C6 equatorial | 0.0 |
| 2 | H14-N1-C2-C3 -178°; N1 on C2 equatorial; C13 on C5 equatorial; C8 on C6 equatorial | 5.3 |
| 3 | H14-N1-C2-C3 -179°; N1 on C2 equatorial; C13 on C5 equatorial; C8 on C6 equatorial | 8.8 |
| 4 | H14-N1-C2-C3 63°; N1 on C2 equatorial; C13 on C5 equatorial; C8 on C6 equatorial | 9.8 |
| 5 | H14-N1-C2-C3 -176° | 30.2 |

N[C@@H]1CC[C@@H]2[C@@H](CN(C(=O)O)C3CNCNC3)CCN[C@H]21

| conformer | shape | relative energy (kJ/mol) |
| --- | --- | --- |
| 1 | H22-N1-C2-C3 47°; C5-C6-C7-N8 -176°; C6-C7-N8-C9 -101°; C7-N8-C9-O10 -172°; N8-C9-O11-H33 180°; C4 on C5 equatorial; C7 on C6 equatorial; C2 on C21 equatorial; N8 on C12 equatorial | 0.0 |
| 2 | H22-N1-C2-C3 46°; C5-C6-C7-N8 -174°; C6-C7-N8-C9 -100°; C7-N8-C9-O10 -173°; N8-C9-O11-H33 180°; C4 on C5 equatorial; C7 on C6 equatorial; C2 on C21 equatorial; N8 on C12 equatorial | 0.1 |
| 3 | H22-N1-C2-C3 45°; C5-C6-C7-N8 -61°; C6-C7-N8-C9 103°; C7-N8-C9-O10 -9°; N8-C9-O11-H33 178°; C4 on C5 equatorial; C7 on C6 equatorial; C2 on C21 equatorial; N8 on C12 equatorial | 1.4 |
| 4 | H22-N1-C2-C3 47°; C5-C6-C7-N8 -175°; C6-C7-N8-C9 74°; C7-N8-C9-O10 -8°; N8-C9-O11-H33 178° | 25.7 |
| 5 | H22-N1-C2-C3 -55°; C5-C6-C7-N8 -42°; C6-C7-N8-C9 -78°; C7-N8-C9-O10 -175°; N8-C9-O11-H33 180° | 30.9 |

N[C@@H]1CC[C@@H]2[C@H](CN(C(=O)O)C3CNCNC3)CCN[C@@H]21

| conformer | shape | relative energy (kJ/mol) |
| --- | --- | --- |
| 1 | H22-N1-C2-C3 38°; C5-C6-C7-N8 175°; C6-C7-N8-C9 -78°; C7-N8-C9-O10 -171°; N8-C9-O11-H33 180°; C4 on C5 axial; C7 on C6 equatorial; C2 on C21 equatorial; N8 on C12 equatorial | 0.0 |
| 2 | H22-N1-C2-C3 -38°; C5-C6-C7-N8 68°; C6-C7-N8-C9 -114°; C7-N8-C9-O10 -180°; N8-C9-O11-H33 -179°; C4 on C5 axial; C7 on C6 equatorial; C2 on C21 equatorial; N8 on C12 equatorial | 0.2 |
| 3 | H22-N1-C2-C3 179°; C5-C6-C7-N8 58°; C6-C7-N8-C9 79°; C7-N8-C9-O10 177°; N8-C9-O11-H33 180°; C4 on C5 axial; C7 on C6 equatorial; C2 on C21 equatorial; N8 on C12 equatorial | 2.4 |
| 4 | H22-N1-C2-C3 37°; C5-C6-C7-N8 69°; C6-C7-N8-C9 74°; C7-N8-C9-O10 179°; N8-C9-O11-H33 180°; C4 on C5 axial; C7 on C6 equatorial; C2 on C21 equatorial; N8 on C12 equatorial | 4.1 |
| 5 | H22-N1-C2-C3 40°; C5-C6-C7-N8 105°; C6-C7-N8-C9 74°; C7-N8-C9-O10 -7°; N8-C9-O11-H33 180°; C4 on C5 axial; C7 on C6 equatorial; C2 on C21 equatorial; N8 on C12 axial | 19.0 |

N[C@@H]1CC[C@H]2[C@@H](CN(C(=O)O)C3CNCNC3)CCN[C@H]21

| conformer | shape | relative energy (kJ/mol) |
| --- | --- | --- |
| 1 | H22-N1-C2-C3 -64°; C5-C6-C7-N8 -64°; C6-C7-N8-C9 -90°; C7-N8-C9-O10 -173°; N8-C9-O11-H33 -180° | 0.0 |
| 2 | H22-N1-C2-C3 66°; C5-C6-C7-N8 177°; C6-C7-N8-C9 70°; C7-N8-C9-O10 -4°; N8-C9-O11-H33 -179°; hydrogen bond N16-H···N20 2.17 Å | 3.8 |
| 3 | H22-N1-C2-C3 60°; C5-C6-C7-N8 -68°; C6-C7-N8-C9 99°; C7-N8-C9-O10 -7°; N8-C9-O11-H33 179° | 5.4 |
| 4 | H22-N1-C2-C3 -61°; C5-C6-C7-N8 -172°; C6-C7-N8-C9 -108°; C7-N8-C9-O10 0°; N8-C9-O11-H33 179° | 14.7 |
| 5 | H22-N1-C2-C3 56°; C5-C6-C7-N8 -171°; C6-C7-N8-C9 85°; C7-N8-C9-O10 -4°; N8-C9-O11-H33 179° | 15.1 |

N[C@@H]1CC[C@@H]2[C@H](CO)CC[C@@]2(C[C@]2(F)CC[C@@H]3OCCCN[C@@H]32)C1

| conformer | shape | relative energy (kJ/mol) |
| --- | --- | --- |
| 1 | H25-N1-C2-C3 -40°; C5-C6-C7-O8 175°; C6-C7-O8-H36 61°; C10-C11-C12-C13 49°; C11-C12-C13-F14 -65°; N1 on C2 axial; C6 on C5 equatorial; C10 on C11 equatorial; C12 on C11 axial; hydrogen bond N22-H···N1 2.19 Å | 0.0 |
| 2 | H25-N1-C2-C3 -58°; C5-C6-C7-O8 73°; C6-C7-O8-H36 178°; C10-C11-C12-C13 61°; C11-C12-C13-F14 -56° | 5.4 |
| 3 | H25-N1-C2-C3 -71°; C5-C6-C7-O8 76°; C6-C7-O8-H36 -178°; C10-C11-C12-C13 68°; C11-C12-C13-F14 50°; N1 on C2 axial; C6 on C5 equatorial; C10 on C11 equatorial; C12 on C11 axial | 6.0 |
| 4 | H25-N1-C2-C3 -56°; C5-C6-C7-O8 -67°; C6-C7-O8-H36 -79°; C10-C11-C12-C13 50°; C11-C12-C13-F14 32° | 13.8 |
| 5 | H25-N1-C2-C3 -58°; C5-C6-C7-O8 73°; C6-C7-O8-H36 178°; C10-C11-C12-C13 53°; C11-C12-C13-F14 -64° | 18.7 |